# Isomers, calculated (gas phase, 298.15 K, ±1.1 kJ/mol)

## C7H9N5O4S

isomer: relative enthalpy (kJ/mol)
- CO[C@H](C/C(=N\O)c1cc(S)nnn1)[N+](=O)[O-]: 0
- CO[C@H](C/C(=N/O)c1cc(S)nnn1)[N+](=O)[O-]: 7

## C7H7NO3

- CC(=O)Nc1cocc1C=O: 0
- Nc1ccc(C(=O)OO)cc1: 145
- O=[N+]([O-])c1ccc(CO)cc1: 242
- O=[N+]([O-])c1cccc(CO)c1: 242
- O=[N+]([O-])c1ccccc1CO: 245
- COc1ccc([N+](=O)[O-])cc1: 262
- COc1ccccc1[N+](=O)[O-]: 290
- O=[N+]([O-])c1cocc1C1CC1: 393

## C13H17OP

- COc1ccc(/C=C/C=C/P(C)C)cc1: 0
- COc1ccc(/C=C/C=C\P(C)C)cc1: 3
- COc1ccc(/C=C\C=C\P(C)C)cc1: 11
- COc1ccc(/C=C\C=C/P(C)C)cc1: 15